Calculated bonds broken and formed (isolated molecules, 298.15 K, bond dissociation enthalpies in kcal/mol, ±0.5 kcal/mol)

CC(C)(C)C#N + BrBr → CC(C)(Br)C#N + CBr: ΔH -1.4 kcal/mol
  broken: C-C in CC(C)(C)C#N 80.1, Br-Br in BrBr 46.0
  formed: C-Br in CC(C)(Br)C#N 57.3, C-Br in CBr 70.2